**Enthalpies of homolysis (calculated, gas phase, 298.15 K, some bonds left out, ±0.4 kcal/mol)**

CCCC(C)CC=O:

bond  radicals formed                          enthalpy of homolysis (kcal/mol)
C-C   C[CH]CCC + [CH2]C=O                      80.9
C-C   [CH2]C(C)CCC + [CH]=O (formyl radical)   83.7
C-C   [CH2]CC + C[CH]CC=O                      87.2
C-C   CCC[CH]CC=O + [CH3] (methyl radical)     88.2
C-C   [CH2]C (ethyl radical) + [CH2]C(C)CC=O   88.2
C-C   [CH3] (methyl radical) + [CH2]CC(C)CC=O  88.6
C-H   CCCC(C)C[C]=O + [H] (hydrogen atom)      89.0
C-H   CCCC(C)[CH]C=O + [H] (hydrogen atom)     90.1
C-H   CCC[C](C)CC=O + [H] (hydrogen atom)      96.7
C-H   C[CH]CC(C)CC=O + [H] (hydrogen atom)     98.3
C-H   CC[CH]C(C)CC=O + [H] (hydrogen atom)     99.0
C-H   [CH2]CCC(C)CC=O + [H] (hydrogen atom)    101.4
C-H   [CH2]C(CC=O)CCC + [H] (hydrogen atom)    101.5

CC(=O)CC=[O+][O-]:

bond  radicals formed                              enthalpy of homolysis (kcal/mol)
C-C   C[C]=O (acetyl radical) + [CH2]C=[O+][O-]    49.4
C-H   CC(=O)[CH]C=[O+][O-] + [H] (hydrogen atom)   66.1
C-C   [CH3] (methyl radical) + O=[C]CC=[O+][O-]    87.0
C-H   [CH2]C(=O)CC=[O+][O-] + [H] (hydrogen atom)  96.0
C-H   CC(=O)C[C]=[O+][O-] + [H] (hydrogen atom)    108.5

Cc1nc(CO)no1:

bond  radicals formed                            enthalpy of homolysis (kcal/mol)
C-H   Cc1nc([CH]O)no1 + [H] (hydrogen atom)      83.5
C-O   [CH2]c1noc(C)n1 + [OH] (hydroxyl radical)  84.2
C-H   [CH2]c1nc(CO)no1 + [H] (hydrogen atom)     93.8
O-H   Cc1nc(C[O])no1 + [H] (hydrogen atom)       107.4
C-C   Cc1n[c]no1 + [CH2]O                        107.6
C-C   [CH3] (methyl radical) + OCc1n[c]on1       114.8

CNC1CCOC1:

bond  radicals formed                       enthalpy of homolysis (kcal/mol)
C-N   [CH3] (methyl radical) + [NH]C1CCOC1  81.2
C-N   C[NH] + [CH]1CCOC1                    81.3
C-H   CN[C]1CCOC1 + [H] (hydrogen atom)     91.9
C-H   [CH2]NC1CCOC1 + [H] (hydrogen atom)   91.9
C-H   CNC1C[CH]OC1 + [H] (hydrogen atom)    93.4
C-H   CNC1[CH]OCC1 + [H] (hydrogen atom)    93.8
N-H   C[N]C1CCOC1 + [H] (hydrogen atom)     94.3
C-H   CNC1[CH]COC1 + [H] (hydrogen atom)    98.9

CC(=O)OCCl:

bond  radicals formed                       enthalpy of homolysis (kcal/mol)
C-Cl  [CH2]OC(C)=O + [Cl] (chlorine atom)   80.9
C-O   CC([O])=O + [CH2]Cl                   84.3
C-C   [CH3] (methyl radical) + O=[C]OCCl    93.8
C-O   C[C]=O (acetyl radical) + [O]CCl      94.9
C-H   [CH2]C(=O)OCCl + [H] (hydrogen atom)  96.9
C-H   CC(=O)O[CH]Cl + [H] (hydrogen atom)   97.0

CCc1cc(N)on1:

bond  radicals formed                           enthalpy of homolysis (kcal/mol)
C-C   [CH3] (methyl radical) + [CH2]c1cc(N)on1  81.1
N-H   CCc1cc([NH])on1 + [H] (hydrogen atom)     86.7
C-H   C[CH]c1cc(N)on1 + [H] (hydrogen atom)     90.2
C-H   [CH2]Cc1cc(N)on1 + [H] (hydrogen atom)    101.7
C-C   [CH2]C (ethyl radical) + Nc1c[c]no1       107.8
C-N   CCc1c[c]on1 + [NH2] (amino radical)       112.0
C-H   CCc1[c]c(N)on1 + [H] (hydrogen atom)      121.4